Bond dissociation enthalpy by substituent, calculated (gas phase, 298.15 K, ±2 kJ/mol)

substituent	molecule	product	bond dissociation enthalpy (kJ/mol)
cyanomethyl	CC(CBr)OC(=O)CCC#N	C[CH]OC(=O)CCC#N + [CH2]Br	370.2
trifluoromethyl	CC(CBr)OC(=O)CC(F)(F)F	C[CH]OC(=O)CC(F)(F)F + [CH2]Br	371.4
4-nitrophenyl	CC(CBr)OC(=O)Cc1ccc([N+](=O)[O-])cc1	C[CH]OC(=O)Cc1ccc([N+](=O)[O-])cc1 + [CH2]Br	374.7
H	CC(=O)OC(C)CBr	C[CH]OC(C)=O + [CH2]Br	370.3
4-chlorophenyl	CC(CBr)OC(=O)Cc1ccc(Cl)cc1	C[CH]OC(=O)Cc1ccc(Cl)cc1 + [CH2]Br	373.9
carboxy	CC(CBr)OC(=O)CC(=O)O	C[CH]OC(=O)CC(=O)O + [CH2]Br	372.7

substituent	molecule	product	bond dissociation enthalpy (kJ/mol)
methylthio	COc1cccc(OCSC)c1	COc1cccc(O[CH]SC)c1 + [H]	389.3
ethyl	CCCOc1cccc(OC)c1	CC[CH]Oc1cccc(OC)c1 + [H]	403.8
chloro	COc1cccc(OCCl)c1	COc1cccc(O[CH]Cl)c1 + [H]	405.8
isopropyl	COc1cccc(OCC(C)C)c1	COc1cccc(O[CH]C(C)C)c1 + [H]	404.5
nitro	COc1cccc(OC[N+](=O)[O-])c1	COc1cccc(O[CH][N+](=O)[O-])c1 + [H]	394.5
cyclopropyl	COc1cccc(OCC2CC2)c1	COc1cccc(O[CH]C2CC2)c1 + [H]	396.0
mercapto	COc1cccc(OCS)c1	COc1cccc(O[CH]S)c1 + [H]	392.4
cyano	COc1cccc(OCC#N)c1	COc1cccc(O[CH]C#N)c1 + [H]	370.1
methyl	CCOc1cccc(OC)c1	C[CH]Oc1cccc(OC)c1 + [H]	402.5
phenyl	COc1cccc(OCc2ccccc2)c1	COc1cccc(O[CH]c2ccccc2)c1 + [H]	354.2
fluoro	COc1cccc(OCF)c1	COc1cccc(O[CH]F)c1 + [H]	419.0
carboxy	COc1cccc(OCC(=O)O)c1	COc1cccc(O[CH]C(=O)O)c1 + [H]	370.7

substituent	molecule	product	bond dissociation enthalpy (kJ/mol)
acetyl	COC(=O)c1cccc(CCC(C)=O)c1	COC(=O)c1cc[c]c(CCC(C)=O)c1 + [H]	471.8
hydroxymethyl	COC(=O)c1cccc(CCCO)c1	COC(=O)c1cc[c]c(CCCO)c1 + [H]	470.7
cyclopropyl	COC(=O)c1cccc(CCC2CC2)c1	COC(=O)c1cc[c]c(CCC2CC2)c1 + [H]	470.8
nitro	COC(=O)c1cccc(CC[N+](=O)[O-])c1	COC(=O)c1cc[c]c(CC[N+](=O)[O-])c1 + [H]	472.6
acetamido	COC(=O)c1cccc(CCNC(C)=O)c1	COC(=O)c1cc[c]c(CCNC(C)=O)c1 + [H]	471.3
phenyl	COC(=O)c1cccc(CCc2ccccc2)c1	COC(=O)c1cc[c]c(CCc2ccccc2)c1 + [H]	470.8
cyano	COC(=O)c1cccc(CCC#N)c1	COC(=O)c1cc[c]c(CCC#N)c1 + [H]	473.3
dimethylamino	COC(=O)c1cccc(CCN(C)C)c1	COC(=O)c1cc[c]c(CCN(C)C)c1 + [H]	471.7
vinyl	C=CCCc1cccc(C(=O)OC)c1	C=CCCc1[c]ccc(C(=O)OC)c1 + [H]	471.0
ethyl	CCCCc1cccc(C(=O)OC)c1	CCCCc1[c]ccc(C(=O)OC)c1 + [H]	471.0
methylthio	COC(=O)c1cccc(CCSC)c1	COC(=O)c1cc[c]c(CCSC)c1 + [H]	473.4
acetoxy	COC(=O)c1cccc(CCOC(C)=O)c1	COC(=O)c1cc[c]c(CCOC(C)=O)c1 + [H]	471.3